# Deprotonation enthalpies (computed, gas phase, 298.15 K, machine-learned potential, ±2 kJ/mol)

## N#Cc1ccc(CC(=O)CC=O)cc1

ion formed: atom; deprotonation enthalpy (kJ/mol)
N#Cc1ccc(CC(=O)[CH-]C=O)cc1: C; 1358.5
N#Cc1ccc([CH-]C(=O)CC=O)cc1: C; 1371.3

## N#Cc1ccc(CC(=O)CCCl)cc1

N#Cc1ccc([CH-]C(=O)CCCl)cc1: C; 1387.3

## N#Cc1ccc(CC(=O)CO)cc1

N#Cc1ccc([CH-]C(=O)CO)cc1: C; 1373.3
N#Cc1ccc(CC(=O)[CH-]O)cc1: C; 1456.0
N#Cc1ccc(CC(=O)C[O-])cc1: O; 1477.1

## NC(=O)CC(=O)CC(F)(F)F

NC(=O)[CH-]C(=O)CC(F)(F)F: C; 1383.1
NC(=O)CC(=O)[CH-]C(F)(F)F: C; 1398.9
[NH-]C(=O)CC(=O)CC(F)(F)F: N; 1443.8

## NC(=O)CC(=O)CC1CCC1

NC(=O)[CH-]C(=O)CC1CCC1: C; 1420.3
NC(=O)CC(=O)[CH-]C1CCC1: C; 1458.4
[NH-]C(=O)CC(=O)CC1CCC1: N; 1477.9

## NC(=O)CC(=O)CCc1ccccc1

NC(=O)[CH-]C(=O)CCc1ccccc1: C; 1413.0
NC(=O)CC(=O)[CH-]Cc1ccccc1: C; 1448.7
[NH-]C(=O)CC(=O)CCc1ccccc1: N; 1468.9

## NC(=O)CC(=O)COS(=O)(=O)O

NC(=O)CC(=O)COS(=O)(=O)[O-]: O; 1270.2

## NC(=O)CC(=O)CS

NC(=O)[CH-]C(=O)CS: C; 1392.8
NC(=O)CC(=O)C[S-]: S; 1406.6
NC(=O)CC(=O)[CH-]S: C; 1429.5
[NH-]C(=O)CC(=O)CS: N; 1453.5